Geometry, calculated (gas phase, Å, at the energy minimum):

**C=CC[C@@H]1CC[C@H]1N(C)C, C9H17N**

Rotational constants (GHz): 2.576, 0.724, 0.598

27
C9H17N
C -0.3601 -0.6122 0.0254
C -1.0110 -2.9556 -2.5338
C 0.2415 -1.2192 -1.2318
H -1.2605 -2.2408 -3.3072
C -0.0695 0.8658 0.3693
H 1.3309 -1.2468 -1.1416
C 0.9228 2.5578 1.7054
H 2.2674 -0.3293 0.7335
H -1.3728 -3.9663 -2.6551
N 0.9316 1.1442 1.3745
H -1.6264 0.8531 1.8706
H -2.5611 -0.9672 0.4344
C -1.5401 1.0218 0.7977
H 1.1740 3.1896 0.8382
H 1.6477 2.7533 2.4939
H -2.0577 1.9392 0.5273
H 0.1273 1.4315 -0.5602
H 2.5498 1.2624 -0.0050
H -2.1862 -0.0290 -1.0199
H -0.1325 -1.2234 0.9024
H -0.0634 2.8457 2.0648
H 0.0049 -0.5815 -2.0874
H 2.9835 0.9664 1.6920
H -0.0479 -3.3441 -0.7230
C -1.8643 -0.2575 -0.0034
C 2.2495 0.7429 0.9193
C -0.2774 -2.6006 -1.4801

**c1[nH]nc2c1O[C@@H]1CCN[C@@H]21, C7H9N3O**

Rotational constants (GHz): 2.972, 0.872, 0.694

20
C7H9N3O
C -2.0684 -0.1033 1.5174
C -0.3106 0.6183 0.2115
C -0.3856 -0.9017 0.1022
H -2.1890 -0.5744 2.4902
C 1.0874 0.7685 -0.2959
H -1.1072 1.7276 1.7494
N 2.0731 1.6448 -0.3898
C -1.8371 -1.1667 0.3926
N -0.8519 0.7726 1.5452
H -2.9737 0.4686 1.3045
H -0.9722 1.0554 -0.5556
C 1.2862 -0.3438 -1.1363
C 2.4875 -0.1460 -1.7601
H 0.2293 -1.2928 0.9186
O 0.2675 -1.2674 -1.1296
N 2.9111 1.0660 -1.2780
H -2.0490 -2.1758 0.7347
H -2.4487 -0.9523 -0.4821
H 3.7862 1.5129 -1.4715
H 3.0650 -0.7105 -2.4676

**O[C@@H](Br)[C@@H]1CCC[C@@H]2SC[C@@H]12, C8H13BrOS**

Rotational constants (GHz): 1.419, 0.356, 0.293

24
C8H13BrOS
H -1.8835 -0.1867 1.6666
H 1.4093 -0.5828 0.1664
H -0.3671 -1.0649 1.7290
H 1.2212 1.6724 -1.8848
C -0.2925 0.6736 0.4760
C 0.1487 -0.7710 -1.5242
H -2.3575 -1.0183 -0.5814
H 0.9269 0.9501 2.2475
C -1.0491 -0.5322 1.0575
H 2.6827 1.1199 -1.0198
H -0.9679 1.3040 -0.1094
H -0.6002 -0.1773 -2.0579
C 0.3268 1.5343 1.5496
O 1.0484 2.5500 0.9492
C -0.4954 -2.0161 -0.9788
C 1.7056 0.8316 -1.3919
C 0.7772 0.0824 -0.4328
S 1.6992 -0.6493 -2.5057
C -1.5725 -1.5130 -0.0032
H -2.0432 -2.3567 0.5021
H 1.4543 3.0905 1.6319
H 0.2484 -2.6223 -0.4574
Br -1.0720 2.3137 2.7283
H -0.9476 -2.6316 -1.7567

**O[C@@H](Br)[C@@H]1CCC[C@H]2SC[C@@H]12, C8H13BrOS**

Rotational constants (GHz): 1.245, 0.403, 0.379

24
C8H13BrOS
H -0.7255 -0.8118 2.1508
C -0.1267 0.9270 -0.5847
C -1.1768 -1.1985 1.2340
O 2.8120 -1.3029 -0.2590
S -0.7387 2.2504 1.3433
H -0.5318 -1.8435 -0.7197
H -0.2227 0.8367 -1.6687
C -0.0840 -1.4922 0.2137
H 1.1306 0.0919 0.9241
H -1.7077 -2.1138 1.4962
H 2.4254 0.5037 -1.1713
H 3.6006 -1.4136 -0.7961
H -2.6975 -0.6441 -0.1654
H -2.1758 1.6333 -0.4808
Br 1.4774 -1.1718 -2.6993
C -1.4830 1.0644 0.1397
H 0.5834 -2.2764 0.5697
C 0.4087 2.2830 -0.0896
H 0.1694 3.1110 -0.7536
C 1.9490 -0.4386 -0.9036
C 0.7223 -0.2250 -0.0432
H 1.4618 2.3159 0.1837
H -2.9109 0.0975 1.4104
C -2.1597 -0.1826 0.6692

**O[C@@H](Br)[C@@H]1CCC[C@H]2SC[C@H]12, C8H13BrOS**

Rotational constants (GHz): 1.411, 0.384, 0.324

24
C8H13BrOS
C -1.4869 0.0429 -0.1276
H 1.8899 -1.6542 0.6467
H 1.8172 1.8837 -2.3238
H -1.3036 0.0099 -1.2054
S -2.6760 1.4183 0.1565
O 1.5079 1.7934 -1.4185
C 1.0077 0.3071 0.3439
Br 3.2727 -0.3421 -1.3372
H -0.5950 0.7240 1.6484
H 0.8658 -0.1280 -1.7958
C -0.2018 -1.9853 0.2218
H 0.8054 -1.1225 1.9140
H -1.8470 -1.3189 1.4782
C 1.4624 0.4496 -1.0930
H -2.3537 -1.9502 -0.0911
C -1.0039 2.2134 0.2142
H -0.9044 3.0070 0.9486
H -0.0246 -2.1257 -0.8484
C -1.5924 -1.3574 0.4166
H 1.7302 0.8567 0.9518
H -0.7249 2.5647 -0.7737
C 0.9400 -1.1550 0.8302
C -0.4049 0.8495 0.5779
H -0.1800 -2.9809 0.6659

**O=[N+]([O-])[C@@H](CC1(CCO)CCC1)B(O)O, C8H16BNO5**

Rotational constants (GHz): 0.736, 0.475, 0.384

31
C8H16BNO5
C -2.5727 -1.2006 0.5821
O -0.2114 1.8780 -2.1245
O 1.4922 3.0160 1.5655
H -0.7620 -2.0261 -1.3016
N 2.0369 2.2360 0.7796
C 0.0391 -1.3771 -0.9370
H -0.9025 -2.5443 1.3107
C -1.2264 -1.5048 1.2715
H -2.8550 -1.9735 -0.1301
O 2.3959 -1.4281 -0.5306
H -3.4227 -0.9976 1.2282
C -1.9098 0.0102 -0.1082
H -2.1182 0.1619 -1.1650
H -0.0421 0.9373 1.6694
O 3.2412 2.1156 0.6684
C 1.2405 -2.2538 -0.6452
H 0.2873 -0.7029 -1.7597
H 1.0850 -2.8212 0.2781
C 1.1484 1.3768 -0.0668
H -1.1822 -1.0871 2.2771
H -0.8573 2.4610 -2.5311
B 0.1130 2.2897 -0.8708
C 0.4816 0.3755 0.8932
H 1.2738 -0.2009 1.3755
H 3.1597 -1.9863 -0.3798
H 1.3711 -2.9681 -1.4618
H -0.0753 3.5957 0.5211
C -0.5118 -0.5798 0.2460
H 1.8263 0.8491 -0.7295
H -2.1025 0.9398 0.4292
O -0.4401 3.4100 -0.3541